Enthalpies of isomers, computed (isolated molecules, 298.15 K, from a machine-learned potential, ±0.012 eV):

C9H12O4:

| isomer | enthalpy above the lowest of these (eV) |
| --- | --- |
| C=CC/C=C\C(=O)OCOC(C)=O | 0.063 |
| C=CC/C=C/C(=O)OCOC(C)=O | 0.000 |

C18H26BrN3O2:

| isomer | enthalpy above the lowest of these (eV) |
| --- | --- |
| CCC[C@@]12CN(CCO)[C@H]1CCN[C@H]2NC(=O)c1cccc(Br)c1 | 0.713 |
| CCC[C@@]12CN(CCO)[C@H]1CCN[C@@H]2NC(=O)c1cccc(Br)c1 | 0.689 |
| CCC[C@@]12CN(CCO)[C@@H]1CCN[C@H]2NC(=O)c1cccc(Br)c1 | 0.247 |
| CCC[C@@]12CN(CCO)[C@@H]1CCN[C@@H]2NC(=O)c1cccc(Br)c1 | 0.000 |